# Tautomers, calculated (isolated molecules, 298.15 K, ±0.5 kcal/mol)

tautomer A	tautomer B	ΔH (A to B) (kcal/mol)	ΔG (A to B) (kcal/mol)
CP(C)c1nccc(=S)[nH]1	CP(C)c1nccc(S)n1	0.1	-0.5
CP(C)c1nc(=S)cc[nH]1	CP(C)c1nccc(S)n1	-8.7	-8.9